Bonds broken and formed (computed, gas phase, 298.15 K, bond dissociation enthalpies in kcal/mol, ±0.6 kcal/mol)

CSC1CC(C(C)(C)C)OC1=O + N -> CN + CC(C)(C)C1CC(S)C(=O)O1
Broken: C-S in CSC1CC(C(C)(C)C)OC1=O 76.4, N-H in N 107.2
Formed: C-N in CN 84.2, S-H in CC(C)(C)C1CC(S)C(=O)O1 88.6
ΔH = 183.6 - 172.8 = 10.8 kcal/mol